Vibrations (calculated, gas phase, harmonic)

CSc1cccc(C(=O)Nc2coc(NN)n2)c1, C11H12N4O2S

Frequencies (harmonic, cm-1): 19, 44, 51, 62, 76, 127, 137, 157, 177, 190, 210, 217, 253, 277, 290, 355, 376, 381, 415, 430, 463, 505, 516, 544, 578, 652, 659, 693, 701, 711, 749, 751, 759, 810, 812, 818, 907, 923, 929, 973, 976, 991, 993, 1012, 1020, 1049, 1099, 1114, 1124, 1149, 1194, 1212, 1242, 1259, 1304, 1337, 1346, 1352, 1362, 1380, 1453, 1477, 1492, 1508, 1527, 1563, 1622, 1638, 1660, 1686, 1709, 1733, 3048, 3141, 3151, 3179, 3186, 3205, 3224, 3352, 3467, 3559, 3614, 3655
Zero-point energy: 144.5 kcal/mol
Entropy at 298.15 K (vibrations below 60 cm^-1 counted as 60): 556.5 J/(mol K)
Rotational constants (GHz): 1.126, 0.134, 0.122

CSc1cccc(C(=O)O[C@@H](F)[C@H](C(N)=O)[C@H](C)OCN)c1N, C14H20FN3O4S

Frequencies (harmonic, cm-1): 8, 23, 34, 55, 68, 70, 83, 89, 106, 112, 137, 144, 148, 168, 174, 188, 205, 226, 231, 260, 263, 270, 308, 324, 339, 352, 380, 410, 434, 453, 468, 491, 500, 535, 552, 556, 573, 583, 590, 612, 628, 638, 670, 720, 740, 746, 768, 778, 790, 824, 831, 850, 877, 922, 958, 971, 974, 982, 990, 997, 1020, 1062, 1073, 1091, 1099, 1112, 1120, 1130, 1144, 1156, 1168, 1179, 1181, 1267, 1273, 1289, 1295, 1319, 1323, 1349, 1352, 1356, 1366, 1382, 1407, 1415, 1420, 1426, 1444, 1470, 1476, 1495, 1495, 1498, 1505, 1524, 1593, 1624, 1632, 1648, 1658, 1752, 1772, 3029, 3045, 3048, 3070, 3081, 3097, 3124, 3130, 3144, 3148, 3169, 3191, 3210, 3229, 3524, 3529, 3565, 3629, 3649, 3706
Zero-point energy: 217.1 kcal/mol
Entropy at 298.15 K (vibrations below 60 cm^-1 counted as 60): 688.5 J/(mol K)
Rotational constants (GHz): 0.514, 0.118, 0.112

CSc1cccc([C@@](C)([C@H]2CCCOC2)S(C)(=O)=O)c1, C15H22O3S2

Frequencies (harmonic, cm-1): 30, 43, 56, 63, 73, 83, 112, 138, 184, 195, 214, 228, 239, 254, 263, 274, 281, 293, 310, 314, 330, 343, 365, 373, 421, 442, 449, 460, 483, 507, 526, 552, 577, 635, 687, 712, 726, 751, 777, 794, 829, 849, 868, 891, 904, 917, 940, 947, 968, 975, 976, 984, 992, 993, 1014, 1018, 1060, 1085, 1096, 1123, 1130, 1138, 1155, 1174, 1184, 1193, 1198, 1210, 1241, 1270, 1310, 1314, 1319, 1343, 1346, 1347, 1356, 1360, 1370, 1380, 1391, 1412, 1416, 1425, 1447, 1457, 1461, 1478, 1485, 1493, 1494, 1500, 1505, 1512, 1514, 1515, 1622, 1633, 2974, 2978, 3033, 3041, 3045, 3056, 3064, 3070, 3090, 3108, 3112, 3116, 3125, 3137, 3150, 3165, 3166, 3180, 3185, 3197, 3219, 3233
Zero-point energy: 220.9 kcal/mol
Entropy at 298.15 K (vibrations below 60 cm^-1 counted as 60): 610.0 J/(mol K)
Rotational constants (GHz): 0.368, 0.227, 0.195

CSc1cccc(C(F)(F)CO)c1, C9H10F2OS

Frequencies (harmonic, cm-1): 28, 52, 84, 120, 140, 176, 225, 233, 257, 303, 313, 342, 351, 387, 432, 445, 499, 547, 600, 653, 683, 718, 749, 805, 810, 898, 921, 944, 976, 990, 997, 1013, 1072, 1109, 1118, 1125, 1148, 1191, 1195, 1234, 1299, 1346, 1348, 1364, 1388, 1426, 1455, 1478, 1493, 1498, 1514, 1628, 1641, 3044, 3048, 3131, 3140, 3151, 3181, 3198, 3213, 3227, 3818
Zero-point energy: 110.0 kcal/mol
Entropy at 298.15 K (vibrations below 60 cm^-1 counted as 60): 471.1 J/(mol K)
Rotational constants (GHz): 1.093, 0.458, 0.379

CSc1cccc(C)c1C(=O)O, C9H10O2S

Frequencies (harmonic, cm-1): 44, 78, 87, 101, 141, 151, 175, 202, 228, 251, 350, 392, 410, 445, 540, 550, 586, 614, 671, 723, 759, 782, 791, 795, 889, 926, 985, 997, 1002, 1024, 1066, 1082, 1125, 1173, 1204, 1230, 1278, 1304, 1352, 1372, 1420, 1473, 1473, 1490, 1495, 1496, 1509, 1616, 1635, 1802, 3042, 3050, 3110, 3133, 3145, 3158, 3179, 3194, 3208, 3753
Zero-point energy: 107.6 kcal/mol
Entropy at 298.15 K (vibrations below 60 cm^-1 counted as 60): 460.9 J/(mol K)
Rotational constants (GHz): 1.045, 0.825, 0.534